Computed enthalpies of isomers of C6H6F3NO4 (gas phase, 298.15 K, ±3 kJ/mol)

| isomer | ΔH relative to the lowest isomer listed (kJ/mol) |
| --- | --- |
| O=C(C[C@@H]1CO1)O/N=C\OC(F)(F)F | 289.5 |
| O=C1[C@@H](OC(F)(F)F)CC[C@@H]1[N+](=O)[O-] | 288.8 |
| CC(=O)OCC(=O)O/N=C/C(F)(F)F | 153.4 |
| N#CCCOC(=O)OCOC(F)(F)F | 14.6 |
| CO[C@@H]1C(=O)NC(=O)[C@H]1OC(F)(F)F | 0.0 |